Deprotonation enthalpies of CC(=O)Nc1c[nH]c(C(N)=O)n1 (calculated, gas phase, 298.15 K, ±2 kJ/mol)

ion formed: atom, deprotonation enthalpy (kJ/mol)
CC(=O)Nc1c[n-]c(C(N)=O)n1: N, 1416
CC(=O)[N-]c1c[nH]c(C(N)=O)n1: N, 1454
CC(=O)Nc1c[nH]c(C([NH-])=O)n1: N, 1477
[CH2-]C(=O)Nc1c[nH]c(C(N)=O)n1: C, 1536